Bond lengths and angles (computed, isolated molecules, atoms numbered as in the SMILES, hydrogens last)

**Oc1ccc2nn[nH]c2c1C(F)(F)F**

bond: length (Å)
O1-C2: 1.353
C2:C3: 1.415
C3:C4: 1.373
C4:C5: 1.401
C5:N6: 1.375
N6:N7: 1.287
N7:N8: 1.358
N8:C9: 1.354
C9:C10: 1.406
C10-C11: 1.490
C11-F12: 1.349
C11-F13: 1.339
C11-F14: 1.338
C10:C2: 1.390
C9:C5: 1.394

angle: value (degrees)
O1-C2-C3: 114.7
O1-C2-C10: 123.8
C3-C2-C10: 121.5
C2-C3-C4: 121.6
C3-C4-C5: 117.7
C4-C5-N6: 130.5
C4-C5-C9: 120.7
N6-C5-C9: 108.8
C5-N6-N7: 108.4
N6-N7-N8: 108.7
N7-N8-C9: 110.7
N8-C9-C10: 134.3
N8-C9-C5: 103.4
C10-C9-C5: 122.3

**CP(C)C(=N)CCO**

bond: length (Å)
C1-P2: 1.841
P2-C3: 1.837
P2-C4: 1.851
C4=N5: 1.280
C4-C6: 1.506
C6-C7: 1.521
C7-O8: 1.411

angle: value (degrees)
C1-P2-C3: 99.1
C1-P2-C4: 97.2
C3-P2-C4: 102.6
P2-C4-N5: 119.5
P2-C4-C6: 121.3
N5-C4-C6: 119.1
C4-C6-C7: 113.5
C6-C7-O8: 112.3